Effects of one substituent (calculated, gas phase, 298.15 K, ±0.6 kcal/mol):

Bond dissociation enthalpy

substituent	molecule	product	bond dissociation enthalpy (kcal/mol)
4-aminophenyl	CC(=O)Nc1cccc(Cc2ccc(N)cc2)c1	CC(=O)Nc1c[c]cc(Cc2ccc(N)cc2)c1 + [H]	112.3
amino	CC(=O)Nc1cccc(CN)c1	CC(=O)Nc1c[c]cc(CN)c1 + [H]	112.5
ethyl	CCCc1cccc(NC(C)=O)c1	CCCc1c[c]cc(NC(C)=O)c1 + [H]	112.6
methyl	CCc1cccc(NC(C)=O)c1	CCc1c[c]cc(NC(C)=O)c1 + [H]	112.6
trifluoromethyl	CC(=O)Nc1cccc(CC(F)(F)F)c1	CC(=O)Nc1c[c]cc(CC(F)(F)F)c1 + [H]	113.0

Deprotonation enthalpy

substituent	molecule	product	deprotonation enthalpy (kcal/mol)
nitro	N#CCC(O)C(=O)C[N+](=O)[O-]	N#CCC(O)C(=O)[CH-][N+](=O)[O-]	313.1
4-chlorophenyl	N#CCC(O)C(=O)Cc1ccc(Cl)cc1	N#CCC(O)C(=O)[CH-]c1ccc(Cl)cc1	327.7
difluoromethyl	N#CCC(O)C(=O)CC(F)F	N#CCC(O)C(=O)[CH-]C(F)F	329.9
4-methoxyphenyl	COc1ccc(CC(=O)C(O)CC#N)cc1	COc1ccc([CH-]C(=O)C(O)CC#N)cc1	333.9
allyl	C=CCCC(=O)C(O)CC#N	C=CC[CH-]C(=O)C(O)CC#N	343.0